Calculated bonds broken and formed (isolated molecules, 298.15 K, bond dissociation enthalpies in kcal/mol, machine-learned potential, ±0.4 kcal/mol):

CCCC([SiH3])Cl + methane (C) → CC([SiH3])Cl + propane (CCC); broken C-C in CCCC([SiH3])Cl 83.8, C-H in methane (C) 104.7; formed C-C in CC([SiH3])Cl 84.0, C-H in propane (CCC) 101.4; ΔH 188.5 - 185.4 = 3.1 kcal/mol